# Calculated conformers (gas phase, atoms numbered as in the SMILES, hydrogens last, from a machine-learned potential, ±0.4 kJ/mol)

## COP(=O)(OC)Oc1ccc(C(C)=O)o1

conformer: shape, energy above the lowest (kJ/mol)
- 1: C1-O2-P3-O4 -41°; O2-P3-O5-C6 90°; O2-P3-O7-C8 -175°; P3-O7-C8-C9 28°; C10-C11-C12-C13 180°, 0.0
- 2: C1-O2-P3-O4 -46°; O2-P3-O5-C6 -51°; O2-P3-O7-C8 -171°; P3-O7-C8-C9 24°; C10-C11-C12-C13 -180°, 1.0
- 3: C1-O2-P3-O4 -47°; O2-P3-O5-C6 -51°; O2-P3-O7-C8 -173°; P3-O7-C8-C9 28°; C10-C11-C12-C13 -1°, 3.2
- 4: C1-O2-P3-O4 179°; O2-P3-O5-C6 102°; O2-P3-O7-C8 180°; P3-O7-C8-C9 37°; C10-C11-C12-C13 178°, 3.3
- 5: C1-O2-P3-O4 -46°; O2-P3-O5-C6 175°; O2-P3-O7-C8 52°; P3-O7-C8-C9 1°; C10-C11-C12-C13 -180°, 4.1

## Clc1ccc(/C=N/Cc2cccs2)cc1

- 1: C4-C5-C6-N7 -2°; C6-N7-C8-C9 -122°; N7-C8-C9-C10 140°, 0.0
- 2: C4-C5-C6-N7 176°; C6-N7-C8-C9 -122°; N7-C8-C9-C10 131°, 0.1
- 3: C4-C5-C6-N7 3°; C6-N7-C8-C9 119°; N7-C8-C9-C10 128°, 0.6
- 4: C4-C5-C6-N7 -179°; C6-N7-C8-C9 118°; N7-C8-C9-C10 55°, 3.3
- 5: C4-C5-C6-N7 -179°; C6-N7-C8-C9 179°; N7-C8-C9-C10 0°, 9.0